Tautomeric equilibria, computed (gas phase, 298.15 K, from a machine-learned potential, ±0.5 kcal/mol)

{"tautomer_a": "O=C(O)c1ccc2c(c1)N=CC2=[N+]([O-])O", "tautomer_b": "O=C(O)c1ccc2c([N+](=O)[O-])c[nH]c2c1", "delta_h_a_to_b_kcal_per_mol": -17.0, "delta_g_a_to_b_kcal_per_mol": -16.9}
{"tautomer_a": "O=C(O)c1ccc2c(c1)N=CC2[N+](=O)[O-]", "tautomer_b": "O=C(O)c1ccc2c([N+](=O)[O-])c[nH]c2c1", "delta_h_a_to_b_kcal_per_mol": -16.7, "delta_g_a_to_b_kcal_per_mol": -16.4}
{"tautomer_a": "O=C(O)C1C=CC2=C([N+](=O)[O-])C=NC2=C1", "tautomer_b": "O=C(O)c1ccc2c([N+](=O)[O-])c[nH]c2c1", "delta_h_a_to_b_kcal_per_mol": -37.9, "delta_g_a_to_b_kcal_per_mol": -37.5}
{"tautomer_a": "O=[N+]([O-])C1=c2ccc(=C(O)O)cc2N=C1", "tautomer_b": "O=C(O)c1ccc2c([N+](=O)[O-])c[nH]c2c1", "delta_h_a_to_b_kcal_per_mol": -40.3, "delta_g_a_to_b_kcal_per_mol": -40.2}
{"tautomer_a": "Cc1ccc(C(=CO)CP(C)C)cc1", "tautomer_b": "Cc1ccc(C(C=O)CP(C)C)cc1", "delta_h_a_to_b_kcal_per_mol": -4.5, "delta_g_a_to_b_kcal_per_mol": -4.8}
{"tautomer_a": "CN(C)C1CC=C(O)N1", "tautomer_b": "CN(C)C1CCC(=O)N1", "delta_h_a_to_b_kcal_per_mol": -27.0, "delta_g_a_to_b_kcal_per_mol": -26.8}
{"tautomer_a": "CN(C)C1CCC(O)=N1", "tautomer_b": "CN(C)C1CCC(=O)N1", "delta_h_a_to_b_kcal_per_mol": -11.8, "delta_g_a_to_b_kcal_per_mol": -11.8}
{"tautomer_a": "COC=C(O)C=CCS(C)(=O)=O", "tautomer_b": "COCC(=O)C=CCS(C)(=O)=O", "delta_h_a_to_b_kcal_per_mol": -3.5, "delta_g_a_to_b_kcal_per_mol": -3.2}
{"tautomer_a": "Nc1nnc(C=O)[nH]1", "tautomer_b": "Nc1nc(C=O)n[nH]1", "delta_h_a_to_b_kcal_per_mol": -2.1, "delta_g_a_to_b_kcal_per_mol": -2.2}
{"tautomer_a": "N=C1N=NC(C=O)N1", "tautomer_b": "Nc1nc(C=O)n[nH]1", "delta_h_a_to_b_kcal_per_mol": -31.0, "delta_g_a_to_b_kcal_per_mol": -30.9}
{"tautomer_a": "N=C1N=NC(=CO)N1", "tautomer_b": "Nc1nc(C=O)n[nH]1", "delta_h_a_to_b_kcal_per_mol": -28.5, "delta_g_a_to_b_kcal_per_mol": -28.4}
{"tautomer_a": "N=c1nc(C=O)[nH][nH]1", "tautomer_b": "Nc1nc(C=O)n[nH]1", "delta_h_a_to_b_kcal_per_mol": -23.1, "delta_g_a_to_b_kcal_per_mol": -23.3}
{"tautomer_a": "N#CC(O)C=CC(O)=Cc1ccccc1", "tautomer_b": "N#CC(O)C=CC(=O)Cc1ccccc1", "delta_h_a_to_b_kcal_per_mol": -6.1, "delta_g_a_to_b_kcal_per_mol": -5.3}